## Conformers of O=C(C1OCCO1)[C@@H]1CCN[C@H]1/C=N/O (computed, gas phase, atoms numbered as in the SMILES, hydrogens last, machine-learned potential, ±0.1 kcal/mol)

conformer	shape	energy above the lowest (kcal/mol)
1	O1-C2-C3-O4 -119°; O1-C2-C8-C9 26°; N11-C12-C13-N14 127°; C13-N14-O15-H29 176°	0.00
2	O1-C2-C3-O4 112°; O1-C2-C8-C9 85°; N11-C12-C13-N14 122°; C13-N14-O15-H29 -180°	1.26
3	O1-C2-C3-O4 122°; O1-C2-C8-C9 19°; N11-C12-C13-N14 88°; C13-N14-O15-H29 176°	1.50
4	O1-C2-C3-O4 131°; O1-C2-C8-C9 29°; N11-C12-C13-N14 18°; C13-N14-O15-H29 177°	1.94
5	O1-C2-C3-O4 8°; O1-C2-C8-C9 11°; N11-C12-C13-N14 -127°; C13-N14-O15-H29 -179°	2.01